## Calculated reaction energies (gas phase, 298.15 K, ±0.6 kcal/mol)

reaction	reaction enthalpy (kcal/mol)
O=CCOC(=O)NCS + hydrogen peroxide, OO = O=C(O)COC(=O)NCS + water, O	-88.3
O=CCOC(=O)NCS + water, O = O=C(NCS)OCC(O)O	-10.1
O=CCOC(=O)NCS + water, O = O=C(O)NCS + O=CCO	0.4
O=CCOC(=O)NCS + methane, C = acetaldehyde, CC=O + COC(=O)NCS	1.9
O=CCOC(=O)NCS + methylamine, CN = CN=CCOC(=O)NCS + water, O	-5.6
O=CCOC(=O)NCS + chlorine, ClCl = O=CC(Cl)OC(=O)NCS + hydrogen chloride, Cl	-26.4
O=CCOC(=O)NCS + water, O = NCS + O=CCOC(=O)O	8.5
O=CCOC(=O)NCS + hydrogen, [H][H] = O=C(NCS)OCCO	-20.6
C#CCCOC(=O)O + water, O = (2-hydroxyethyl)acetylene, C#CCCO + O=C(O)O	2.9
C#CCCOC(=O)O + methylamine, CN = C#CCCOC(=O)NC + water, O	-9.1
C#CCCOC(=O)O + chlorine, ClCl = C#CCC(Cl)OC(=O)O + hydrogen chloride, Cl	-28.7
C#CCCOC(=O)O + methanol, CO = C#CCCOC(=O)OC + water, O	-4.7
C#CCCOC(=O)O + hydrogen, [H][H] = C=CCCOC(=O)O	-40.4
C#CCCOC(=O)O + methane, C = ethylacetylene, C#CCC + COC(=O)O	4.7
C#CCCOC(=O)O + chlorine, ClCl = C#CC(Cl)COC(=O)O + hydrogen chloride, Cl	-25.3
C#CCCOC(=O)O + methane, C = acetylene, C#C + CCCOC(=O)O	6.1
C=CCCOC(=O)O + 1,3-butadiene, C=CC=C = O=C(O)OCCC1CC=CCC1	-39.8
C=CCCOC(=O)O + bromine, BrBr = O=C(O)OCCC(Br)CBr	-28.9
C=CCCOC(=O)O + methane, C = propene, C=CC + CCOC(=O)O	1.8
C=CCCOC(=O)O + methylamine, CN = C=CCCOC(=O)NC + water, O	-8.8
C=CCCOC(=O)O + chlorine, ClCl = C=CCC(Cl)OC(=O)O + hydrogen chloride, Cl	-30.2
C=CCCOC(=O)O + hydrogen bromide, Br = CC(Br)CCOC(=O)O	-20.2
C=CCCOC(=O)O + hydrogen bromide, Br = O=C(O)OCCCCBr	-17.4
C=CCCOC(=O)O + chlorine, ClCl = C=CC(Cl)COC(=O)O + hydrogen chloride, Cl	-29.3